Conformers, computed (isolated molecules, atoms numbered as in the SMILES, hydrogens last, machine-learned potential, ±0.1 kcal/mol)

C[C@H](CCCO)[C@H]1CC[C@]2(P(C)C)CCCC[C@H]2C[C@H](Cl)C1:

{"conformer": "1", "shape": "C1-C2-C3-C4 -66°; C2-C3-C4-C5 176°; C3-C4-C5-O6 -62°; C4-C5-O6-H33 -65°; C1-C2-C7-C8 178°; C9 on C10 equatorial; P11 on C10 axial; C19 on C18 equatorial", "delta_e_kcal_per_mol": 0.00}
{"conformer": "2", "shape": "C1-C2-C3-C4 -66°; C2-C3-C4-C5 175°; C3-C4-C5-O6 -62°; C4-C5-O6-H33 -64°; C1-C2-C7-C8 175°; C9 on C10 equatorial; P11 on C10 axial; C19 on C18 equatorial", "delta_e_kcal_per_mol": 1.31}
{"conformer": "3", "shape": "C1-C2-C3-C4 -78°; C2-C3-C4-C5 65°; C3-C4-C5-O6 172°; C4-C5-O6-H33 -59°; C1-C2-C7-C8 -177°; C9 on C10 equatorial; P11 on C10 axial; C19 on C18 equatorial", "delta_e_kcal_per_mol": 2.15}
{"conformer": "4", "shape": "C1-C2-C3-C4 135°; C2-C3-C4-C5 -179°; C3-C4-C5-O6 178°; C4-C5-O6-H33 58°; C1-C2-C7-C8 -179°; C9 on C10 equatorial; P11 on C10 axial; C19 on C18 equatorial", "delta_e_kcal_per_mol": 2.82}
{"conformer": "5", "shape": "C1-C2-C3-C4 -66°; C2-C3-C4-C5 178°; C3-C4-C5-O6 -61°; C4-C5-O6-H33 -67°; C1-C2-C7-C8 175°; C9 on C10 equatorial; P11 on C10 axial; C19 on C18 equatorial", "delta_e_kcal_per_mol": 2.92}

C[C@H](CCCO)[C@H]1CC[C@]2(P(C)C)CCCC[C@@H]2C[C@H](Cl)C1:

{"conformer": "1", "shape": "C1-C2-C3-C4 56°; C2-C3-C4-C5 171°; C3-C4-C5-O6 64°; C4-C5-O6-H33 -70°; C1-C2-C7-C8 57°; C9 on C10 equatorial; P11 on C10 axial; C19 on C18 axial", "delta_e_kcal_per_mol": 0.00}
{"conformer": "2", "shape": "C1-C2-C3-C4 55°; C2-C3-C4-C5 172°; C3-C4-C5-O6 -179°; C4-C5-O6-H33 -61°; C1-C2-C7-C8 162°; C9 on C10 equatorial; P11 on C10 axial; C19 on C18 axial", "delta_e_kcal_per_mol": 0.76}
{"conformer": "3", "shape": "C1-C2-C3-C4 94°; C2-C3-C4-C5 75°; C3-C4-C5-O6 64°; C4-C5-O6-H33 -152°; C1-C2-C7-C8 73°; C9 on C10 equatorial; P11 on C10 axial; C19 on C18 axial", "delta_e_kcal_per_mol": 0.84}
{"conformer": "4", "shape": "C1-C2-C3-C4 -49°; C2-C3-C4-C5 -143°; C3-C4-C5-O6 62°; C4-C5-O6-H33 70°; C1-C2-C7-C8 65°; C9 on C10 equatorial; P11 on C10 axial; C19 on C18 axial", "delta_e_kcal_per_mol": 1.37}
{"conformer": "5", "shape": "C1-C2-C3-C4 96°; C2-C3-C4-C5 -66°; C3-C4-C5-O6 77°; C4-C5-O6-H33 176°; C1-C2-C7-C8 -64°; C9 on C10 equatorial; P11 on C10 axial; C19 on C18 axial", "delta_e_kcal_per_mol": 1.54}

C[C@H](CCCO)c1cccnc1CC(=O)c1nn[nH]n1:

{"conformer": "1", "shape": "C1-C2-C3-C4 172°; C2-C3-C4-C5 -84°; C3-C4-C5-O6 169°; C4-C5-O6-H31 155°; C1-C2-C7-C8 93°; hydrogen bond N19-H···O6 1.87 Å", "delta_e_kcal_per_mol": 0.00}
{"conformer": "2", "shape": "C1-C2-C3-C4 -179°; C2-C3-C4-C5 -72°; C3-C4-C5-O6 67°; C4-C5-O6-H31 68°; C1-C2-C7-C8 72°; hydrogen bond O6-H···N20 2.07 Å", "delta_e_kcal_per_mol": 2.19}
{"conformer": "3", "shape": "C1-C2-C3-C4 173°; C2-C3-C4-C5 176°; C3-C4-C5-O6 175°; C4-C5-O6-H31 52°; C1-C2-C7-C8 76°", "delta_e_kcal_per_mol": 4.64}
{"conformer": "4", "shape": "C1-C2-C3-C4 -178°; C2-C3-C4-C5 174°; C3-C4-C5-O6 -64°; C4-C5-O6-H31 -177°; C1-C2-C7-C8 -102°", "delta_e_kcal_per_mol": 5.18}
{"conformer": "5", "shape": "C1-C2-C3-C4 70°; C2-C3-C4-C5 177°; C3-C4-C5-O6 178°; C4-C5-O6-H31 66°; C1-C2-C7-C8 62°", "delta_e_kcal_per_mol": 5.37}

C[C@H](CCCO)c1cnc(NC(=O)Nc2nnns2)[nH]1:

{"conformer": "1", "shape": "C1-C2-C3-C4 -78°; C2-C3-C4-C5 67°; C3-C4-C5-O6 -88°; C4-C5-O6-H31 -179°; C1-C2-C7-C8 -123°; hydrogen bond N14-H···N9 1.87 Å; hydrogen bond N20-H···O6 1.87 Å", "delta_e_kcal_per_mol": 0.00}
{"conformer": "2", "shape": "C1-C2-C3-C4 147°; C2-C3-C4-C5 67°; C3-C4-C5-O6 60°; C4-C5-O6-H31 158°; C1-C2-C7-C8 -49°; hydrogen bond N14-H···N9 1.88 Å; hydrogen bond N20-H···O6 1.88 Å", "delta_e_kcal_per_mol": 0.75}
{"conformer": "3", "shape": "C1-C2-C3-C4 175°; C2-C3-C4-C5 75°; C3-C4-C5-O6 51°; C4-C5-O6-H31 69°; C1-C2-C7-C8 -106°; hydrogen bond N20-H···O13 2.12 Å", "delta_e_kcal_per_mol": 3.01}
{"conformer": "4", "shape": "C1-C2-C3-C4 180°; C2-C3-C4-C5 -60°; C3-C4-C5-O6 -60°; C4-C5-O6-H31 69°; C1-C2-C7-C8 -117°; hydrogen bond N20-H···O13 2.09 Å", "delta_e_kcal_per_mol": 3.90}
{"conformer": "5", "shape": "C1-C2-C3-C4 61°; C2-C3-C4-C5 175°; C3-C4-C5-O6 -66°; C4-C5-O6-H31 73°; C1-C2-C7-C8 -121°; hydrogen bond N14-H···N9 1.88 Å", "delta_e_kcal_per_mol": 4.07}

C[C@H](CCCO)c1cnns1:

{"conformer": "1", "shape": "C1-C2-C3-C4 179°; C2-C3-C4-C5 -64°; C3-C4-C5-O6 72°; C4-C5-O6-H22 64°; C1-C2-C7-C8 -115°", "delta_e_kcal_per_mol": 0.00}
{"conformer": "2", "shape": "C1-C2-C3-C4 180°; C2-C3-C4-C5 -57°; C3-C4-C5-O6 -52°; C4-C5-O6-H22 -67°; C1-C2-C7-C8 -116°", "delta_e_kcal_per_mol": 0.11}
{"conformer": "3", "shape": "C1-C2-C3-C4 176°; C2-C3-C4-C5 -177°; C3-C4-C5-O6 -62°; C4-C5-O6-H22 -178°; C1-C2-C7-C8 -115°", "delta_e_kcal_per_mol": 0.11}
{"conformer": "4", "shape": "C1-C2-C3-C4 175°; C2-C3-C4-C5 179°; C3-C4-C5-O6 63°; C4-C5-O6-H22 -75°; C1-C2-C7-C8 -119°", "delta_e_kcal_per_mol": 0.59}
{"conformer": "5", "shape": "C1-C2-C3-C4 175°; C2-C3-C4-C5 179°; C3-C4-C5-O6 -61°; C4-C5-O6-H22 -69°; C1-C2-C7-C8 65°", "delta_e_kcal_per_mol": 0.75}

C[C@H](CCCc1c[nH]cn1)c1nnc(O)s1:

{"conformer": "1", "shape": "C1-C2-C3-C4 -180°; C2-C3-C4-C5 -56°; C3-C4-C5-C6 84°; C4-C5-C6-C7 -127°; C1-C2-C11-N12 -92°", "delta_e_kcal_per_mol": 0.00}
{"conformer": "2", "shape": "C1-C2-C3-C4 179°; C2-C3-C4-C5 -55°; C3-C4-C5-C6 -55°; C4-C5-C6-C7 -95°; C1-C2-C11-N12 79°", "delta_e_kcal_per_mol": 0.24}
{"conformer": "3", "shape": "C1-C2-C3-C4 175°; C2-C3-C4-C5 180°; C3-C4-C5-C6 62°; C4-C5-C6-C7 -123°; C1-C2-C11-N12 -117°", "delta_e_kcal_per_mol": 0.30}
{"conformer": "4", "shape": "C1-C2-C3-C4 62°; C2-C3-C4-C5 77°; C3-C4-C5-C6 -66°; C4-C5-C6-C7 122°; C1-C2-C11-N12 -124°", "delta_e_kcal_per_mol": 0.63}
{"conformer": "5", "shape": "C1-C2-C3-C4 65°; C2-C3-C4-C5 177°; C3-C4-C5-C6 64°; C4-C5-C6-C7 -125°; C1-C2-C11-N12 -121°", "delta_e_kcal_per_mol": 0.73}